Isomers of C11H11NO2S (calculated, gas phase, 298.15 K, ±1 kJ/mol):

isomer: ΔH relative to the lowest isomer listed (kJ/mol)
C[S@](=O)C[C@H](C=O)c1ccc(C#N)cc1: 0
C[S@](=O)C[C@@H](C=O)c1ccc(C#N)cc1: 4